Distorted molecules, calculated positions (Å) and forces (eV/Å, ±0.009). Atoms in the order of the SMILES, hydrogens last

**O=C(O)c1nccc([N+](=O)[O-])n1**

Energy above the relaxed shape: 4.06 eV

atom x y z Fx Fy Fz
O1 2.38 2.49 -0.38 0.57 4.75 -2.32
C2 1.93 1.60 0.15 4.69 -5.32 3.44
O3 2.96 0.83 0.99 -4.80 -1.99 -0.08
C4 0.75 0.86 -0.13 -4.45 0.80 -1.53
N5 -0.23 1.58 -0.94 6.97 -1.89 4.02
C6 -1.27 0.85 -1.01 -7.07 2.14 -4.72
C7 -1.75 -0.33 -0.59 11.50 0.76 3.47
C8 -0.50 -0.92 0.10 -9.76 -3.60 -0.29
N9 -0.78 -2.20 0.89 -0.94 -2.34 -0.62
O10 0.09 -2.73 1.64 -2.50 1.60 -1.95
O11 -1.94 -2.66 0.58 2.93 0.48 1.53
N12 0.52 -0.38 0.41 6.94 5.44 0.27
H13 2.42 -0.06 1.28 2.02 2.98 -0.81
H14 -1.97 1.41 -1.68 -0.14 -0.54 0.67
H15 -2.53 -0.85 -0.70 -5.95 -3.26 -1.10

**S[C@@H]1C[C@@H]1Cc1ccccc1**

Energy above the relaxed shape: 0.44 eV

atom x y z Fx Fy Fz
S1 -1.67 2.00 1.62 0.58 0.31 -1.05
C2 -2.30 0.47 0.97 0.15 0.16 0.16
C3 -2.45 -0.68 1.93 1.85 1.19 1.18
C4 -1.42 -0.74 0.80 -2.29 -0.73 -0.15
C5 0.01 -0.77 1.06 1.82 0.52 1.97
C6 0.85 -0.30 -0.09 -1.32 -3.52 -1.41
C7 0.91 -1.12 -1.27 0.54 1.62 0.89
C8 1.65 -0.70 -2.37 -1.20 -0.86 1.56
C9 2.30 0.51 -2.36 -0.23 0.97 1.10
C10 2.22 1.31 -1.22 -0.30 -1.27 0.15
C11 1.51 0.85 -0.08 1.75 3.56 -0.20
H12 -0.98 2.41 0.48 -0.64 -0.36 1.05
H13 -3.10 0.59 0.26 -0.08 0.05 -0.16
H14 -2.06 -0.50 2.97 -0.37 -0.25 -1.34
H15 -3.35 -1.22 1.91 -0.81 -0.73 -0.21
H16 -1.76 -1.38 -0.02 0.17 0.22 0.08
H17 0.32 -1.77 1.40 -0.13 0.27 -0.38
H18 0.25 -0.11 1.94 -0.32 -0.51 -0.72
H19 0.40 -2.06 -1.24 -0.21 -0.49 -0.21
H20 1.66 -1.33 -3.21 0.19 -0.69 -1.21
H21 2.80 0.82 -3.23 0.62 0.43 -0.67
H22 2.76 2.23 -1.19 0.20 0.63 0.09
H23 1.47 1.52 0.81 0.03 -0.52 -0.53

**COC(=O)[C@@H]1COC(=O)[C@@H]1N**

Energy above the relaxed shape: 5.80 eV

atom x y z Fx Fy Fz
C1 1.12 0.27 3.10 -5.32 -5.40 -7.19
O2 0.74 0.79 1.78 2.52 8.53 4.22
C3 0.32 0.18 0.84 0.20 -7.55 -3.95
O4 0.33 -1.07 1.00 -1.28 0.17 -1.66
C5 0.05 0.78 -0.61 -0.95 4.70 9.46
C6 -1.53 1.07 -0.49 2.31 2.31 -1.13
O7 -2.06 -0.03 -1.02 -2.63 -3.69 -1.68
C8 -1.20 -0.81 -1.81 -0.09 -1.04 4.04
O9 -1.51 -1.90 -2.21 0.32 1.63 -0.49
C10 0.30 -0.18 -1.53 -10.51 2.68 -8.15
N11 1.20 -1.00 -1.69 9.50 -5.95 -4.81
H12 0.16 -0.18 3.27 0.03 -1.55 1.14
H13 1.87 -0.36 2.90 2.90 -2.32 0.23
H14 1.13 1.00 3.65 1.42 7.78 5.59
H15 0.63 1.70 -0.60 -0.07 0.04 -0.52
H16 -1.71 1.85 -1.24 -0.18 0.77 0.60
H17 -1.98 1.36 0.51 0.99 -0.66 -1.22
H18 0.13 0.30 -2.54 0.88 0.96 0.42
H19 1.26 -1.71 -1.10 0.25 -3.16 3.69
H20 1.27 -1.52 -2.62 -0.30 1.74 1.43

**CN(C)/C=C(/CF)C1CC1**

Energy above the relaxed shape: 0.15 eV

atom x y z Fx Fy Fz
C1 0.35 -0.99 -1.86 0.02 -0.01 0.02
N2 1.04 -1.02 -0.59 -0.02 0.09 0.06
C3 2.34 -1.66 -0.71 0.45 3.19 1.28
C4 1.06 0.15 0.16 -0.02 0.00 -0.02
C5 0.02 0.95 0.49 0.00 0.01 0.00
C6 0.33 2.20 1.24 -0.01 0.00 0.02
F7 0.13 3.32 0.42 0.00 0.00 0.00
C8 -1.41 0.70 0.19 0.01 -0.01 0.01
C9 -2.33 0.43 1.35 -0.02 0.00 -0.02
C10 -1.99 -0.67 0.39 -0.01 0.00 -0.01
H11 -0.62 -0.52 -1.76 -0.01 0.00 0.00
H12 0.21 -2.01 -2.22 -0.01 -0.01 -0.01
H13 0.93 -0.43 -2.61 0.00 0.01 -0.02
H14 3.01 -1.10 -1.37 0.02 0.06 0.03
H15 2.81 -1.74 0.27 0.01 0.06 0.01
H16 2.22 -2.58 -1.07 -0.45 -3.40 -1.36
H17 2.04 0.42 0.54 -0.01 0.00 -0.01
H18 1.36 2.22 1.58 0.01 0.00 0.00
H19 -0.34 2.33 2.09 0.01 0.00 -0.01
H20 -1.84 1.29 -0.61 0.00 0.00 -0.01
H21 -3.33 0.86 1.31 0.01 0.00 0.00
H22 -1.89 0.39 2.33 0.01 0.00 0.01
H23 -2.76 -1.00 -0.29 0.00 0.01 0.01
H24 -1.32 -1.44 0.74 0.01 -0.01 0.00

**CCO/C=C\Br**

Energy above the relaxed shape: 1.22 eV

atom x y z Fx Fy Fz
C1 0.59 -1.92 0.89 -4.40 -1.59 -5.01
C2 -0.44 -0.87 0.27 0.36 -2.94 -1.11
O3 0.25 0.29 -0.02 0.80 1.75 -1.13
C4 -0.41 1.26 -0.75 -3.93 -6.63 1.73
C5 -0.02 2.42 -0.99 3.87 2.98 0.68
Br6 1.66 3.03 -0.34 -0.20 0.00 -0.23
H7 0.99 -1.53 1.67 2.51 2.56 5.32
H8 1.39 -2.11 0.19 -0.08 -0.40 -0.34
H9 -0.01 -2.82 1.19 0.87 0.70 -0.49
H10 -0.85 -1.40 -0.73 0.39 1.42 2.30
H11 -1.19 -0.64 1.04 -0.44 -0.34 -0.43
H12 -1.50 0.97 -1.01 1.78 0.43 0.13
H13 -0.61 3.13 -1.39 -1.53 2.05 -1.40

**C=C(C)/C(=C\[Si](C)(C)C)C1CC1**

Energy above the relaxed shape: 2.51 eV

atom x y z Fx Fy Fz
C1 -1.62 -1.44 1.29 1.25 -0.27 -1.76
C2 -0.99 -1.39 0.04 -4.28 -1.15 1.11
C3 -1.92 -1.86 -1.19 5.60 3.89 -1.95
C4 0.41 -0.93 -0.22 -4.74 -9.44 -0.42
C5 0.69 0.24 0.01 6.24 7.87 0.76
Si6 -0.17 1.78 0.48 -0.63 0.96 1.74
C7 0.91 3.29 0.13 2.06 -4.30 -1.91
C8 -0.51 1.84 2.33 0.43 0.34 2.94
C9 -1.79 1.98 -0.34 -0.19 -3.49 -0.92
C10 1.16 -2.14 -0.67 0.84 1.45 -0.18
C11 2.08 -1.84 -1.80 1.58 -1.90 -1.50
C12 2.64 -2.14 -0.44 0.56 -0.57 -0.28
H13 -2.66 -1.80 1.44 1.09 0.32 -0.44
H14 -1.04 -1.26 2.19 -0.17 0.24 -0.18
H15 -1.36 -2.61 -1.84 -1.01 0.79 0.89
H16 -1.97 -0.84 -1.84 -0.10 -2.46 1.14
H17 -2.85 -2.09 -0.90 -2.82 -1.11 0.95
H18 1.86 0.42 -0.12 -1.97 0.05 0.15
H19 1.89 3.13 0.62 -0.50 0.24 -0.23
H20 1.10 3.19 -0.99 -0.14 0.72 1.10
H21 0.51 4.17 0.41 -1.29 2.73 0.62
H22 -0.90 2.88 2.72 0.79 -1.84 -0.97
H23 0.47 1.63 2.93 -1.44 0.53 -1.05
H24 -1.22 1.07 2.80 0.66 0.87 -1.04
H25 -1.63 1.84 -1.41 -0.29 0.31 -0.06
H26 -2.25 2.87 -0.13 -1.01 2.38 0.34
H27 -2.51 1.16 -0.03 0.92 0.81 -0.25
H28 0.72 -3.12 -0.73 -0.51 0.32 0.36
H29 2.25 -2.64 -2.55 -0.31 0.78 0.66
H30 2.25 -0.86 -2.19 -0.42 0.55 0.06
H31 3.08 -3.14 -0.32 -0.02 0.67 0.14
H32 3.11 -1.31 0.08 -0.18 -0.29 0.18

**CC(C)C(=O)/C=C/[C@@H](O)C1CC1**

Energy above the relaxed shape: 3.74 eV

atom x y z Fx Fy Fz
C1 -2.71 -0.43 -2.08 0.67 1.78 -2.03
C2 -2.18 -1.66 -1.42 -2.06 1.44 4.71
C3 -3.34 -2.45 -0.87 6.39 -8.46 -11.39
C4 -1.48 -1.18 -0.08 0.46 -0.56 -4.52
O5 -2.01 -1.27 0.98 -0.30 0.18 1.93
C6 -0.19 -0.60 -0.43 3.49 1.87 1.11
C7 0.61 -0.11 0.55 -1.29 -1.16 3.14
C8 2.03 0.49 0.50 -3.39 0.55 0.08
O9 2.31 0.57 -0.88 1.58 0.27 0.11
C10 1.94 1.96 1.06 3.00 -4.98 3.20
C11 2.34 1.99 2.72 1.07 -2.36 -4.61
C12 3.27 2.38 1.49 -2.43 2.12 2.72
H13 -1.83 0.23 -2.41 -1.25 -0.62 0.58
H14 -3.44 0.23 -1.49 0.99 -1.36 -0.88
H15 -3.11 -0.82 -3.05 -0.34 0.87 0.89
H16 -1.53 -2.16 -2.05 1.19 -1.08 -0.96
H17 -3.93 -2.89 -1.84 1.00 1.18 2.06
H18 -3.04 -3.38 -0.45 0.49 -0.47 0.78
H19 -3.93 -2.04 -0.37 -8.33 6.42 7.36
H20 0.31 -0.48 -1.40 -1.32 -0.55 0.02
H21 0.15 -0.29 1.63 1.28 0.71 -2.19
H22 2.66 -0.22 1.12 -0.11 1.10 -0.74
H23 3.08 1.17 -0.94 -0.44 -0.45 -0.32
H24 1.27 2.60 0.66 -1.89 1.58 -0.93
H25 2.46 0.96 3.18 -0.17 1.51 -0.75
H26 1.75 2.68 3.20 -0.85 1.69 1.22
H27 3.51 3.41 1.42 0.30 0.56 0.01
H28 4.06 1.74 1.41 2.26 -1.79 -0.58

**C#Cc1cccnc1-c1ccc(C)cc1**

Energy above the relaxed shape: 0.60 eV

atom x y z Fx Fy Fz
C1 2.70 1.15 -1.91 -0.06 0.11 -0.03
C2 2.15 1.38 -0.85 -0.22 0.12 0.62
C3 1.58 1.68 0.48 0.14 -1.77 -2.58
C4 2.21 2.63 1.21 0.97 2.38 2.02
C5 1.71 2.91 2.51 -0.31 -1.36 -0.94
C6 0.66 2.06 2.94 1.17 2.40 1.86
N7 0.07 1.14 2.24 -0.51 -0.71 -0.23
C8 0.50 0.93 1.00 0.19 0.50 -0.91
C9 -0.24 -0.07 0.21 -0.21 -1.19 1.22
C10 -0.52 0.04 -1.14 0.09 0.40 -0.74
C11 -1.23 -0.97 -1.81 0.48 2.28 -0.88
C12 -1.71 -2.05 -1.15 -1.16 -2.32 0.35
C13 -2.54 -3.12 -1.83 2.95 -0.37 -1.94
C14 -1.42 -2.24 0.18 1.63 2.15 2.63
C15 -0.69 -1.22 0.92 -1.06 -1.06 -2.73
H16 3.15 0.98 -2.87 -0.22 0.05 0.53
H17 3.08 3.21 0.81 -0.96 -0.73 0.30
H18 2.16 3.67 3.15 -0.26 -0.28 -0.18
H19 0.28 2.23 3.97 0.15 -0.27 -0.68
H20 -0.21 0.93 -1.71 -0.18 -0.64 0.37
H21 -1.47 -0.81 -2.85 0.06 -0.14 0.08
H22 -3.57 -3.03 -1.67 -1.74 0.22 0.39
H23 -2.19 -4.12 -1.49 -0.42 0.59 -0.24
H24 -2.34 -3.06 -2.95 -0.46 -0.23 1.43
H25 -1.73 -3.11 0.74 -0.14 -0.09 -0.21
H26 -0.47 -1.34 1.95 0.08 -0.01 0.49